Geometry and vibrations, computed (gas phase, Å, at the energy minimum)

CN(C)[C@@H](C=O)/C=C\C=O, C7H11NO2

21
C7H11NO2
H 2.04 1.28 -2.40
C -1.78 -0.64 -0.83
H -0.09 0.83 0.72
O 1.95 3.56 -1.21
C 0.28 -0.11 0.30
N -0.79 -1.09 0.14
C 1.52 1.26 -1.45
H 1.56 -1.73 1.12
H -2.25 0.30 -0.52
O 1.88 0.02 2.09
C 0.99 0.11 -1.01
H -2.21 -2.10 1.28
H 1.10 -0.79 -1.60
H 0.95 2.58 0.23
H -2.55 -1.40 -0.93
C 1.32 -0.66 1.26
C 1.46 2.55 -0.75
H -1.31 -0.48 -1.80
C -1.44 -1.34 1.41
H -1.91 -0.44 1.82
H -0.72 -1.71 2.14

Harmonic vibrations (cm^-1): 23, 68, 101, 118, 138, 189, 245, 249, 269, 302, 374, 401, 430, 457, 477, 538, 659, 770, 894, 959, 1009, 1020, 1032, 1064, 1077, 1090, 1124, 1140, 1190, 1230, 1248, 1291, 1308, 1328, 1386, 1401, 1444, 1448, 1478, 1492, 1503, 1508, 1519, 1674, 1740, 1783, 2942, 2958, 2962, 2974, 2997, 3084, 3090, 3130, 3137, 3155, 3189
Zero-point energy: 453 kJ/mol
Entropy at 298.15 K (vibrations below 60 cm^-1 counted as 60): 437.0 J/(mol K)
Rotational constants (GHz): 1.899, 0.814, 0.646

CN(C)[C@@H](C=O)/C=C/O, C6H11NO2

20
C6H11NO2
C -0.55 1.96 0.87
C 1.16 -0.38 1.50
H 1.80 -0.73 0.68
H -0.14 -2.08 -0.14
H 1.18 1.05 -1.09
O 0.34 0.04 -3.43
H -1.29 -0.32 -2.31
C 0.19 0.61 -1.10
H -1.66 0.45 -0.07
N -0.25 -0.39 1.17
H -1.05 1.97 1.85
C -0.66 -1.73 0.77
O -0.01 2.94 0.43
H 1.33 -1.02 2.37
H 1.47 0.63 1.77
H -0.45 -2.42 1.58
C -0.60 0.61 0.17
C -0.29 0.10 -2.24
H 1.21 0.45 -3.34
H -1.74 -1.74 0.58

Harmonic vibrations (cm^-1): 60, 69, 86, 163, 184, 228, 257, 267, 312, 326, 383, 436, 452, 504, 582, 686, 812, 847, 912, 968, 1041, 1066, 1076, 1119, 1121, 1158, 1187, 1202, 1230, 1304, 1332, 1342, 1352, 1393, 1423, 1444, 1472, 1489, 1501, 1511, 1525, 1719, 1781, 2951, 2969, 2973, 3020, 3076, 3077, 3120, 3122, 3162, 3196, 3822
Zero-point energy: 441 kJ/mol
Entropy at 298.15 K (vibrations below 60 cm^-1 counted as 60): 420.4 J/(mol K)
Rotational constants (GHz): 1.777, 1.238, 0.859